Bonds broken and formed (calculated, gas phase, 298.15 K, bond dissociation enthalpies in kJ/mol, ±3 kJ/mol):

COC(=O)C1CC(=O)N(C(=O)OC)C1 + N → COC(=O)N1CC(N)CC1=O + COC=O
Broken: C-C in COC(=O)C1CC(=O)N(C(=O)OC)C1 379, N-H in N 449
Formed: C-N in COC(=O)N1CC(N)CC1=O 357, C-H in COC=O 416
ΔH = 828 - 773 = 55 kJ/mol